Conformers of C=C[C@H]1CCC[C@](CO)([C@H](C)CF)[C@H](C(F)F)O1 (computed, isolated molecules, atoms numbered as in the SMILES, hydrogens last, ±0.4 kJ/mol)

conformer: shape | energy above the lowest (kJ/mol)
- 1: C1-C2-C3-C4 10°; C6-C7-C8-O9 75°; C7-C8-O9-H31 -80°; C6-C7-C10-C11 72°; C7-C10-C12-F13 78° | 0.0
- 2: C1-C2-C3-C4 10°; C6-C7-C8-O9 -47°; C7-C8-O9-H31 -81°; C6-C7-C10-C11 -169°; C7-C10-C12-F13 78° | 6.5
- 3: C1-C2-C3-C4 -132°; C6-C7-C8-O9 73°; C7-C8-O9-H31 176°; C6-C7-C10-C11 71°; C7-C10-C12-F13 85° | 6.8
- 4: C1-C2-C3-C4 -118°; C6-C7-C8-O9 -47°; C7-C8-O9-H31 -62°; C6-C7-C10-C11 170°; C7-C10-C12-F13 74° | 7.6
- 5: C1-C2-C3-C4 -119°; C6-C7-C8-O9 -59°; C7-C8-O9-H31 164°; C6-C7-C10-C11 177°; C7-C10-C12-F13 -165° | 9.7